Molecules relaxed and distorted: calculated positions (Å); atoms in the order of the SMILES, hydrogens last

# O=C(O)/C=C/B(O)O

Relaxed:
O1: at (-0.57, -0.47, -2.77)
C2: at (0.05, -1.06, -1.92)
O3: at (0.69, -2.22, -2.15)
C4: at (0.21, -0.62, -0.51)
C5: at (-0.33, 0.52, -0.08)
B6: at (-0.18, 1.01, 1.40)
O7: at (0.52, 0.22, 2.26)
O8: at (-0.76, 2.20, 1.72)
H9: at (0.54, -2.43, -3.08)
H10: at (0.78, -1.27, 0.14)
H11: at (-0.88, 1.11, -0.80)
H12: at (0.59, 0.55, 3.16)
H13: at (-0.65, 2.48, 2.63)

1.08 eV higher:
O1: at (-0.60, -0.49, -2.74)
C2: at (0.11, -1.09, -1.94)
O3: at (0.73, -2.25, -2.13)
C4: at (0.25, -0.71, -0.49)
C5: at (-0.27, 0.58, -0.16)
B6: at (-0.19, 1.07, 1.29)
O7: at (0.49, 0.21, 2.22)
O8: at (-0.80, 2.16, 1.71)
H9: at (0.59, -2.40, -3.17)
H10: at (0.78, -1.28, 0.11)
H11: at (-0.89, 1.12, -0.86)
H12: at (0.58, 0.52, 3.19)
H13: at (-0.67, 2.42, 2.62)

# C/N=C(\CCC(=O)O)Oc1ccccc1

0.53 eV higher:
C1: at (-2.19, 1.63, 1.53)
N2: at (-0.97, 0.91, 1.22)
C3: at (-1.05, -0.02, 0.53)
C4: at (-2.29, -0.72, -0.13)
C5: at (-2.02, -1.52, -1.39)
C6: at (-1.38, -0.68, -2.46)
O7: at (-1.25, 0.52, -2.42)
O8: at (-0.96, -1.42, -3.50)
O9: at (0.05, -0.82, 0.14)
C10: at (1.29, -0.28, 0.47)
C11: at (2.05, -0.89, 1.45)
C12: at (3.32, -0.40, 1.72)
C13: at (3.82, 0.68, 1.01)
C14: at (3.04, 1.28, 0.02)
C15: at (1.77, 0.81, -0.25)
H16: at (-2.97, 0.98, 1.93)
H17: at (-1.97, 2.39, 2.27)
H18: at (-2.59, 2.14, 0.64)
H19: at (-2.76, -1.36, 0.61)
H20: at (-2.99, 0.09, -0.35)
H21: at (-1.37, -2.37, -1.20)
H22: at (-2.95, -1.92, -1.80)
H23: at (-0.58, -0.81, -4.14)
H24: at (1.64, -1.73, 1.99)
H25: at (3.92, -0.87, 2.49)
H26: at (4.81, 1.06, 1.22)
H27: at (3.43, 2.13, -0.53)
H28: at (1.15, 1.26, -1.01)

Relaxed:
C1: at (-2.19, 1.63, 1.53)
N2: at (-0.97, 0.91, 1.22)
C3: at (-1.06, -0.10, 0.47)
C4: at (-2.29, -0.72, -0.13)
C5: at (-2.02, -1.52, -1.39)
C6: at (-1.38, -0.68, -2.46)
O7: at (-1.25, 0.52, -2.42)
O8: at (-0.96, -1.42, -3.50)
O9: at (0.05, -0.82, 0.14)
C10: at (1.29, -0.28, 0.47)
C11: at (2.05, -0.89, 1.45)
C12: at (3.32, -0.40, 1.72)
C13: at (3.82, 0.68, 1.01)
C14: at (3.04, 1.28, 0.02)
C15: at (1.77, 0.81, -0.25)
H16: at (-2.97, 0.98, 1.93)
H17: at (-1.97, 2.39, 2.27)
H18: at (-2.59, 2.14, 0.64)
H19: at (-2.76, -1.36, 0.61)
H20: at (-2.99, 0.09, -0.35)
H21: at (-1.37, -2.37, -1.20)
H22: at (-2.95, -1.92, -1.80)
H23: at (-0.58, -0.81, -4.14)
H24: at (1.64, -1.73, 1.99)
H25: at (3.92, -0.87, 2.49)
H26: at (4.81, 1.06, 1.22)
H27: at (3.43, 2.13, -0.53)
H28: at (1.15, 1.26, -1.01)

# CC(=O)NN1C(=O)CC(=O)NC1=O

Relaxed:
C1: at (-2.64, -1.84, 1.17)
C2: at (-1.53, -0.85, 0.98)
O3: at (-0.97, -0.27, 1.88)
N4: at (-1.22, -0.59, -0.35)
N5: at (-0.06, 0.11, -0.57)
C6: at (1.14, -0.57, -0.36)
O7: at (1.15, -1.77, -0.19)
C8: at (2.40, 0.24, -0.39)
C9: at (2.28, 1.72, -0.62)
O10: at (3.23, 2.46, -0.70)
N11: at (0.99, 2.21, -0.72)
C12: at (-0.20, 1.50, -0.66)
O13: at (-1.27, 2.05, -0.73)
H14: at (-3.10, -2.14, 0.23)
H15: at (-3.40, -1.40, 1.81)
H16: at (-2.23, -2.71, 1.67)
H17: at (-1.42, -1.29, -1.04)
H18: at (3.07, -0.17, -1.15)
H19: at (2.91, 0.09, 0.57)
H20: at (0.88, 3.21, -0.83)

1.70 eV higher:
C1: at (-2.64, -1.80, 1.16)
C2: at (-1.55, -0.84, 1.04)
O3: at (-0.96, -0.28, 1.95)
N4: at (-1.19, -0.56, -0.34)
N5: at (0.00, 0.15, -0.57)
C6: at (1.14, -0.61, -0.43)
O7: at (1.14, -1.72, -0.15)
C8: at (2.44, 0.25, -0.37)
C9: at (2.28, 1.72, -0.64)
O10: at (3.25, 2.43, -0.58)
N11: at (0.95, 2.24, -0.66)
C12: at (-0.26, 1.44, -0.64)
O13: at (-1.21, 2.05, -0.77)
H14: at (-3.10, -2.10, 0.21)
H15: at (-3.34, -1.38, 1.84)
H16: at (-2.22, -2.73, 1.65)
H17: at (-1.49, -1.30, -1.03)
H18: at (3.00, -0.23, -1.08)
H19: at (2.87, 0.16, 0.57)
H20: at (0.90, 3.16, -0.83)

# C=C/C=C/N=[N+]=[N-]

Relaxed:
C1: at (-0.74, 2.27, -1.10)
C2: at (-0.73, 0.97, -0.77)
C3: at (0.25, 0.36, 0.10)
C4: at (0.23, -0.94, 0.40)
N5: at (1.21, -1.49, 1.26)
N6: at (1.11, -2.70, 1.47)
N7: at (1.13, -3.80, 1.75)
H8: at (0.02, 2.94, -0.71)
H9: at (-1.49, 2.68, -1.75)
H10: at (-1.50, 0.32, -1.17)
H11: at (1.03, 0.99, 0.51)
H12: at (-0.52, -1.61, 0.01)

4.23 eV higher:
C1: at (-0.74, 2.27, -1.10)
C2: at (-0.73, 0.97, -0.77)
C3: at (0.25, 0.36, 0.10)
C4: at (0.23, -0.94, 0.40)
N5: at (1.21, -1.49, 1.26)
N6: at (1.11, -2.48, 1.42)
N7: at (1.13, -3.80, 1.75)
H8: at (0.02, 2.94, -0.71)
H9: at (-1.49, 2.68, -1.75)
H10: at (-1.50, 0.32, -1.17)
H11: at (1.03, 0.99, 0.51)
H12: at (-0.52, -1.61, 0.01)

# COC(=O)C[C@@H](O)[N+](=O)[O-]

0.45 eV higher:
C1: at (-2.33, 1.13, 1.04)
O2: at (-0.95, 0.79, 1.21)
C3: at (-0.56, -0.30, 0.47)
O4: at (-1.28, -0.99, -0.12)
C5: at (0.91, -0.54, 0.63)
C6: at (1.58, -0.77, -0.65)
O7: at (1.01, -1.74, -1.47)
N8: at (1.58, 0.60, -1.39)
O9: at (2.54, 1.30, -1.10)
O10: at (0.59, 0.83, -2.10)
H11: at (-2.98, 0.25, 1.43)
H12: at (-2.52, 2.00, 1.68)
H13: at (-2.58, 1.30, -0.02)
H14: at (1.01, -1.50, 1.20)
H15: at (1.42, 0.19, 1.18)
H16: at (2.63, -1.02, -0.61)
H17: at (0.02, -1.65, -1.38)

Relaxed:
C1: at (-2.36, 1.10, 1.05)
O2: at (-0.96, 0.78, 1.18)
C3: at (-0.57, -0.28, 0.50)
O4: at (-1.30, -0.96, -0.18)
C5: at (0.91, -0.56, 0.66)
C6: at (1.58, -0.78, -0.69)
O7: at (1.00, -1.73, -1.47)
N8: at (1.57, 0.59, -1.39)
O9: at (2.50, 1.33, -1.13)
O10: at (0.62, 0.85, -2.10)
H11: at (-2.97, 0.27, 1.39)
H12: at (-2.52, 1.98, 1.66)
H13: at (-2.59, 1.31, 0.01)
H14: at (1.01, -1.48, 1.23)
H15: at (1.40, 0.25, 1.20)
H16: at (2.64, -0.99, -0.57)
H17: at (0.04, -1.67, -1.37)

# CSCC(=N)OCc1ccncc1

0.52 eV higher:
C1: at (1.06, 0.49, -3.08)
S2: at (-0.50, 1.31, -3.46)
C3: at (-0.88, 1.95, -1.82)
C4: at (-1.29, 0.80, -0.83)
N5: at (-1.65, -0.29, -1.02)
O6: at (-1.15, 1.40, 0.43)
C7: at (-1.40, 0.48, 1.50)
C8: at (-0.23, -0.44, 1.71)
C9: at (1.02, 0.08, 2.02)
C10: at (2.08, -0.79, 2.21)
N11: at (1.98, -2.12, 2.11)
C12: at (0.77, -2.61, 1.81)
C13: at (-0.35, -1.82, 1.60)
H14: at (0.92, -0.28, -2.32)
H15: at (1.41, 0.03, -4.00)
H16: at (1.80, 1.21, -2.74)
H17: at (-1.71, 2.64, -1.94)
H18: at (-0.03, 2.52, -1.44)
H19: at (-1.66, -0.46, -2.03)
H20: at (-1.55, 1.11, 2.37)
H21: at (-2.31, -0.09, 1.29)
H22: at (1.17, 1.15, 2.12)
H23: at (3.07, -0.41, 2.45)
H24: at (0.70, -3.69, 1.73)
H25: at (-1.30, -2.27, 1.32)

Relaxed:
C1: at (1.06, 0.49, -3.08)
S2: at (-0.50, 1.31, -3.46)
C3: at (-0.88, 1.95, -1.82)
C4: at (-1.26, 0.89, -0.82)
N5: at (-1.65, -0.29, -1.02)
O6: at (-1.15, 1.40, 0.43)
C7: at (-1.40, 0.48, 1.50)
C8: at (-0.23, -0.44, 1.71)
C9: at (1.02, 0.08, 2.02)
C10: at (2.08, -0.79, 2.21)
N11: at (1.98, -2.12, 2.11)
C12: at (0.77, -2.61, 1.81)
C13: at (-0.35, -1.82, 1.60)
H14: at (0.92, -0.28, -2.32)
H15: at (1.41, 0.03, -4.00)
H16: at (1.80, 1.21, -2.74)
H17: at (-1.71, 2.64, -1.94)
H18: at (-0.03, 2.52, -1.44)
H19: at (-1.66, -0.46, -2.03)
H20: at (-1.55, 1.11, 2.37)
H21: at (-2.31, -0.09, 1.29)
H22: at (1.17, 1.15, 2.12)
H23: at (3.07, -0.41, 2.45)
H24: at (0.70, -3.69, 1.73)
H25: at (-1.30, -2.27, 1.32)

# CO/C(CCF)=N/CCC(=O)O

Relaxed:
C1: at (0.25, 2.68, -1.89)
O2: at (1.12, 2.25, -0.84)
C3: at (0.98, 0.96, -0.46)
C4: at (1.88, 0.69, 0.71)
C5: at (1.25, 1.11, 2.01)
F6: at (0.12, 0.34, 2.26)
N7: at (0.15, 0.20, -1.05)
C8: at (-0.05, -1.17, -0.62)
C9: at (-1.48, -1.33, -0.15)
C10: at (-1.80, -2.75, 0.21)
O11: at (-1.05, -3.69, 0.10)
O12: at (-3.06, -2.88, 0.67)
H13: at (0.49, 3.73, -2.05)
H14: at (0.44, 2.10, -2.80)
H15: at (-0.79, 2.55, -1.61)
H16: at (2.80, 1.26, 0.56)
H17: at (2.15, -0.37, 0.76)
H18: at (0.93, 2.15, 1.97)
H19: at (1.93, 0.97, 2.84)
H20: at (0.12, -1.82, -1.47)
H21: at (0.63, -1.49, 0.18)
H22: at (-1.67, -0.70, 0.73)
H23: at (-2.18, -1.00, -0.92)
H24: at (-3.18, -3.81, 0.87)

1.94 eV higher:
C1: at (0.28, 2.73, -1.84)
O2: at (1.07, 2.30, -0.81)
C3: at (1.01, 0.99, -0.53)
C4: at (1.88, 0.71, 0.69)
C5: at (1.18, 1.20, 2.02)
F6: at (0.10, 0.38, 2.26)
N7: at (0.17, 0.25, -1.04)
C8: at (0.00, -1.25, -0.60)
C9: at (-1.47, -1.39, -0.09)
C10: at (-1.84, -2.73, 0.27)
O11: at (-1.04, -3.69, 0.05)
O12: at (-3.06, -2.89, 0.61)
H13: at (0.44, 3.75, -2.00)
H14: at (0.37, 2.12, -2.68)
H15: at (-0.80, 2.58, -1.63)
H16: at (2.74, 1.28, 0.53)
H17: at (2.22, -0.45, 0.71)
H18: at (0.91, 2.12, 2.02)
H19: at (1.89, 0.93, 2.89)
H20: at (0.06, -1.83, -1.48)
H21: at (0.63, -1.49, 0.25)
H22: at (-1.70, -0.69, 0.63)
H23: at (-2.15, -1.00, -0.95)
H24: at (-3.18, -3.84, 0.88)

# N#C[C@@H](CB(O)O)C1CC1

Relaxed:
N1: at (-0.13, 1.78, 2.32)
C2: at (0.03, 1.01, 1.47)
C3: at (0.13, 0.06, 0.35)
C4: at (-1.03, 0.29, -0.64)
B5: at (-2.50, 0.16, -0.06)
O6: at (-2.93, 0.69, 1.12)
O7: at (-3.40, -0.51, -0.82)
C8: at (1.49, 0.19, -0.31)
C9: at (2.06, -1.02, -0.98)
C10: at (2.67, -0.50, 0.29)
H11: at (0.06, -0.94, 0.78)
H12: at (-0.91, 1.28, -1.08)
H13: at (-0.90, -0.43, -1.46)
H14: at (-2.26, 1.17, 1.62)
H15: at (-4.28, -0.50, -0.42)
H16: at (1.67, 1.15, -0.78)
H17: at (2.61, -0.88, -1.90)
H18: at (1.49, -1.93, -0.93)
H19: at (2.50, -1.08, 1.20)
H20: at (3.63, -0.01, 0.24)

0.23 eV higher:
N1: at (-0.13, 1.78, 2.32)
C2: at (0.03, 1.01, 1.47)
C3: at (0.13, 0.06, 0.35)
C4: at (-1.03, 0.29, -0.64)
B5: at (-2.50, 0.16, -0.06)
O6: at (-2.87, 0.73, 1.16)
O7: at (-3.40, -0.51, -0.82)
C8: at (1.49, 0.19, -0.31)
C9: at (2.06, -1.02, -0.98)
C10: at (2.67, -0.50, 0.29)
H11: at (0.06, -0.94, 0.78)
H12: at (-0.91, 1.28, -1.08)
H13: at (-0.90, -0.43, -1.46)
H14: at (-2.26, 1.17, 1.62)
H15: at (-4.28, -0.50, -0.42)
H16: at (1.67, 1.15, -0.78)
H17: at (2.61, -0.88, -1.90)
H18: at (1.49, -1.93, -0.93)
H19: at (2.50, -1.08, 1.20)
H20: at (3.63, -0.01, 0.24)